Interaction energies of NS(=O)(=O)CCl and N, H···N (computed, gas phase, molecules kept rigid in the shapes that they have in contact, zero with the same shapes far apart, from a machine-learned potential, ±0.1 kcal/mol):

{"distance_angstrom": 1.53, "energy_kcal_per_mol": -4.6}
{"distance_angstrom": 1.73, "energy_kcal_per_mol": -9.4}
{"distance_angstrom": 1.93, "energy_kcal_per_mol": -10.5}
{"distance_angstrom": 2.13, "energy_kcal_per_mol": -9.9}
{"distance_angstrom": 2.33, "energy_kcal_per_mol": -8.6}
{"distance_angstrom": 2.63, "energy_kcal_per_mol": -6.6}
{"distance_angstrom": 2.93, "energy_kcal_per_mol": -4.8}
{"distance_angstrom": 3.43, "energy_kcal_per_mol": -2.8}
{"distance_angstrom": 3.93, "energy_kcal_per_mol": -1.7}
{"distance_angstrom": 4.93, "energy_kcal_per_mol": -0.7}
{"distance_angstrom": 5.93, "energy_kcal_per_mol": -0.3}
{"distance_angstrom": 7.93, "energy_kcal_per_mol": -0.1}